Computed enthalpies of isomers (gas phase, 298.15 K):

C4H10NPS (±1.4 kJ/mol)

| isomer | ΔH relative to the lowest isomer listed (kJ/mol) |
| --- | --- |
| CP(C)CC(N)=S | 0.0 |
| CP(C)[C@H]1C[N@]1S | 186.4 |
| CP(C)C(=N)CS | 70.6 |
| CP(C)[N@]1C[C@H]1S | 123.5 |

C13H21N6O4P (±4 kJ/mol)

| isomer | ΔH relative to the lowest isomer listed (kJ/mol) |
| --- | --- |
| COC(=O)[C@](CC1(C=O)CC1)(C(=O)CNN)c1nnn(P(C)C)n1 | 209.2 |
| CC(=O)N[C@]1(O)NCC[C@@](C=O)(P(C)C)[C@@H]1C(=O)c1nnnn1C | 0.0 |

C6H12BrN (±1.5 kJ/mol)

| isomer | ΔH relative to the lowest isomer listed (kJ/mol) |
| --- | --- |
| N[C@H]1CCCC[C@@H]1Br | 0.8 |
| C[C@H]1CCC[C@H](Br)N1 | 0.0 |
| C=CCCC[C@H](N)Br | 80.9 |
| CC(C)[C@H]1C[C@H](Br)N1 | 101.0 |
| C/N=C(\Br)CC(C)C | 56.5 |
| CC(C)[C@H]1NC[C@@H]1Br | 120.2 |
| N[C@@H]1CC[C@@H](Br)CC1 | 4.0 |
| N[C@H](Br)C1CCCC1 | 16.3 |
| CC(C)C/N=C/CBr | 86.2 |
| CC[C@H]1CCN(Br)C1 | 134.7 |
| C=C(C)C[C@H](Br)CN | 84.0 |
| CCN1CC[C@H](Br)C1 | 73.5 |